# Bond lengths and angles, calculated (gas phase, atoms numbered as in the SMILES, hydrogens last)

## N#CCC(=O)NCc1ccco1

| bond | length (Å) |
| --- | --- |
| N1#C2 | 1.156 |
| C2-C3 | 1.458 |
| C3-C4 | 1.530 |
| C4=O5 | 1.215 |
| C4-N6 | 1.349 |
| N6-C7 | 1.455 |
| C7-C8 | 1.485 |
| C8:C9 | 1.356 |
| C9:C10 | 1.433 |
| C10:C11 | 1.354 |
| C11:O12 | 1.360 |
| O12:C8 | 1.365 |
| C3-H13 | 1.088 |
| C3-H14 | 1.088 |
| N6-H15 | 1.006 |
| C7-H16 | 1.088 |
| C7-H17 | 1.086 |
| C9-H18 | 1.075 |
| C10-H19 | 1.075 |
| C11-H20 | 1.074 |

| angle | value (degrees) |
| --- | --- |
| N1-C2-C3 | 176.4 |
| C2-C3-C4 | 114.9 |
| C3-C4-O5 | 119.1 |
| C3-C4-N6 | 116.8 |
| O5-C4-N6 | 124.1 |
| C4-N6-C7 | 120.1 |
| N6-C7-C8 | 112.9 |
| C7-C8-C9 | 133.3 |
| C7-C8-O12 | 116.3 |
| C9-C8-O12 | 110.3 |
| C8-C9-C10 | 106.2 |
| C9-C10-C11 | 106.1 |
| C10-C11-O12 | 110.7 |
| C11-O12-C8 | 106.7 |

## N#CCCC(=O)NCc1ccncc1

| bond | length (Å) |
| --- | --- |
| N1#C2 | 1.156 |
| C2-C3 | 1.464 |
| C3-C4 | 1.530 |
| C4-C5 | 1.518 |
| C5=O6 | 1.218 |
| C5-N7 | 1.355 |
| N7-C8 | 1.447 |
| C8-C9 | 1.508 |
| C9:C10 | 1.391 |
| C10:C11 | 1.390 |
| C11:N12 | 1.336 |
| N12:C13 | 1.334 |
| C13:C14 | 1.390 |
| C14:C9 | 1.390 |
| C3-H15 | 1.088 |
| C3-H16 | 1.088 |
| C4-H17 | 1.089 |
| C4-H18 | 1.089 |
| N7-H19 | 1.004 |
| C8-H20 | 1.089 |
| C8-H21 | 1.090 |
| C10-H22 | 1.081 |
| C11-H23 | 1.082 |
| C13-H24 | 1.082 |
| C14-H25 | 1.082 |

| angle | value (degrees) |
| --- | --- |
| N1-C2-C3 | 176.7 |
| C2-C3-C4 | 110.5 |
| C3-C4-C5 | 109.6 |
| C4-C5-O6 | 120.8 |
| C4-C5-N7 | 115.6 |
| O6-C5-N7 | 123.6 |
| C5-N7-C8 | 122.1 |
| N7-C8-C9 | 113.0 |
| C8-C9-C10 | 121.8 |
| C8-C9-C14 | 120.5 |
| C10-C9-C14 | 117.7 |
| C9-C10-C11 | 118.8 |
| C10-C11-N12 | 124.0 |
| C11-N12-C13 | 116.7 |

## N#CCCNC(=O)CCCl

| bond | length (Å) |
| --- | --- |
| N1#C2 | 1.156 |
| C2-C3 | 1.462 |
| C3-C4 | 1.532 |
| C4-N5 | 1.445 |
| N5-C6 | 1.359 |
| C6=O7 | 1.219 |
| C6-C8 | 1.513 |
| C8-C9 | 1.514 |
| C9-Cl10 | 1.788 |
| C3-H11 | 1.089 |
| C3-H12 | 1.089 |
| C4-H13 | 1.087 |
| C4-H14 | 1.087 |
| N5-H15 | 1.005 |
| C8-H16 | 1.089 |
| C8-H17 | 1.091 |
| C9-H18 | 1.085 |
| C9-H19 | 1.085 |

| angle | value (degrees) |
| --- | --- |
| N1-C2-C3 | 176.7 |
| C2-C3-C4 | 110.6 |
| C3-C4-N5 | 112.0 |
| C4-N5-C6 | 119.5 |
| N5-C6-O7 | 122.4 |
| N5-C6-C8 | 116.1 |
| O7-C6-C8 | 121.5 |
| C6-C8-C9 | 109.7 |
| C8-C9-Cl10 | 110.1 |